**Computed deprotonation enthalpies (isolated molecules, 298.15 K, from a machine-learned potential, ±0.5 kcal/mol)**

**O=C(O)CCNC(=O)Cc1ccncc1**

ion formed: atom; deprotonation enthalpy (kcal/mol)
O=C([O-])CCNC(=O)Cc1ccncc1: O; 329.6
O=C(O)CC[N-]C(=O)Cc1ccncc1: N; 335.6
O=C(O)CCNC(=O)[CH-]c1ccncc1: C; 339.3
O=C(O)[CH-]CNC(=O)Cc1ccncc1: C; 352.9

**O=C(O)CNC(=O)CBr**

O=C([O-])CNC(=O)CBr: O; 329.8
O=C(O)C[N-]C(=O)CBr: N; 333.3
O=C(O)CNC(=O)[CH-]Br: C; 345.0
O=C(O)[CH-]NC(=O)CBr: C; 352.9

**O=C(O)CNC(=O)CC1CC1**

O=C([O-])CNC(=O)CC1CC1: O; 332.3
O=C(O)C[N-]C(=O)CC1CC1: N; 339.3
O=C(O)[CH-]NC(=O)CC1CC1: C; 357.4

**O=C(O)CNC(=O)CF**

O=C([O-])CNC(=O)CF: O; 330.6
O=C(O)C[N-]C(=O)CF: N; 336.7
O=C(O)CNC(=O)[CH-]F: C; 351.7
O=C(O)[CH-]NC(=O)CF: C; 354.3

**O=C(O)CNC(=O)CN[N+](=O)[O-]**

O=C(O)CNC(=O)C[N-][N+](=O)[O-]: N; 320.2
O=C([O-])CNC(=O)CN[N+](=O)[O-]: O; 322.5
O=C(O)C[N-]C(=O)CN[N+](=O)[O-]: N; 324.7
O=C(O)CNC(=O)[CH-]N[N+](=O)[O-]: C; 336.5
O=C(O)[CH-]NC(=O)CN[N+](=O)[O-]: C; 345.3

**O=C(O)CNC(=O)CO**

O=C([O-])CNC(=O)CO: O; 327.1
O=C(O)C[N-]C(=O)CO: N; 332.6
O=C(O)CNC(=O)C[O-]: O; 345.5
O=C(O)CNC(=O)[CH-]O: C; 350.6
O=C(O)[CH-]NC(=O)CO: C; 351.2

**O=C(O)CNC(=O)COP(=O)(O)O**

O=C(O)CNC(=O)COP(=O)([O-])O: O; 314.1
O=C(O)CNC(=O)[CH-]OP(=O)(O)O: C; 338.4

**O=C(O)CNC(=O)CS**

O=C(O)CNC(=O)C[S-]: S; 328.1
O=C([O-])CNC(=O)CS: O; 328.7
O=C(O)C[N-]C(=O)CS: N; 333.3
O=C(O)CNC(=O)[CH-]S: C; 341.5
O=C(O)[CH-]NC(=O)CS: C; 352.7

**O=C(O)CNC(=O)C[N+](=O)[O-]**

O=C(O)CNC(=O)[CH-][N+](=O)[O-]: C; 317.3
O=C([O-])CNC(=O)C[N+](=O)[O-]: O; 325.3
O=C(O)C[N-]C(=O)C[N+](=O)[O-]: N; 327.2
O=C(O)[CH-]NC(=O)C[N+](=O)[O-]: C; 346.9

**O=CCC(=O)NCBr**

O=C[CH-]C(=O)NCBr: C; 326.9
O=CCC(=O)[N-]CBr: N; 338.2

**O=CCC(=O)NCC1CC1**

O=C[CH-]C(=O)NCC1CC1: C; 337.3
O=CCC(=O)[N-]CC1CC1: N; 350.1

**O=CCC(=O)NCCc1ccccc1**

O=C[CH-]C(=O)NCCc1ccccc1: C; 335.0
O=CCC(=O)[N-]CCc1ccccc1: N; 348.6